Reaction enthalpies from bond strengths, calculated (gas phase, 298.15 K, bond dissociation enthalpies in kcal/mol, from a machine-learned potential, ±0.5 kcal/mol):

CC(O)c1ccc([N+](=O)[O-])cc1 + ammonia, N -> hydroxylamine, NO + CCc1ccc([N+](=O)[O-])cc1
Broken: O-C in CC(O)c1ccc([N+](=O)[O-])cc1 82.4, N-H in ammonia, N 107.2
Formed: O-N in hydroxylamine, NO 63.6, C-H in CCc1ccc([N+](=O)[O-])cc1 86.7
ΔH = 189.6 - 150.3 = 39.3 kcal/mol

CCC(O)CC(F)(F)F + ammonia, N -> NCCC(O)CC(F)(F)F + hydrogen, [H][H]
Broken: C-H in CCC(O)CC(F)(F)F 101.8, N-H in ammonia, N 107.2
Formed: C-N in NCCC(O)CC(F)(F)F 87.6, H-H in hydrogen, [H][H] 104.1
ΔH = 209.0 - 191.7 = 17.3 kcal/mol